Computed conformers of O=C1N[C@@H](C(F)F)[C@H]1C1CCC1 (isolated molecules, atoms numbered as in the SMILES, hydrogens last, from a machine-learned potential, ±0.004 eV)

conformer: shape | relative energy (eV)
1: N3-C4-C5-F6 172°; C4-C8-C9-C10 63° | 0.000
2: N3-C4-C5-F6 -65°; C4-C8-C9-C10 175° | 0.037
3: N3-C4-C5-F6 -71°; C4-C8-C9-C10 -73° | 0.087
4: N3-C4-C5-F6 40°; C4-C8-C9-C10 71° | 0.109
5: N3-C4-C5-F6 52°; C4-C8-C9-C10 179° | 0.144